Effects of one substituent (calculated, gas phase, 298.15 K, from a machine-learned potential, ±0.02 eV)

**Bond dissociation enthalpy**

substituent,molecule,product,bond dissociation enthalpy (eV)
methylthio,CSCC(O)CC(=O)OO,CSC[CH]CC(=O)OO + [OH],4.168
H,CC(O)CC(=O)OO,C[CH]CC(=O)OO + [OH],4.224
ethynyl,C#CCC(O)CC(=O)OO,C#CC[CH]CC(=O)OO + [OH],4.249
cyano,N#CCC(O)CC(=O)OO,N#CC[CH]CC(=O)OO + [OH],4.257
carbamoyl,NC(=O)CC(O)CC(=O)OO,NC(=O)C[CH]CC(=O)OO + [OH],4.260

substituent,molecule,product,bond dissociation enthalpy (eV)
chloro,CC(C)(CN)CCl,[CH3] + C[C](CN)CCl,3.741
carboxy,CC(C)(CN)CC(=O)O,[CH3] + C[C](CN)CC(=O)O,3.752
ethyl,CCCC(C)(C)CN,CCC[C](C)CN + [CH3],3.767
acetoxy,CC(=O)OCC(C)(C)CN,C[C](CN)COC(C)=O + [CH3],3.816
methoxycarbonyl,COC(=O)CC(C)(C)CN,COC(=O)C[C](C)CN + [CH3],3.824

**Proton affinity**

substituent,molecule,product,proton affinity (eV)
nitro,O=[N+]([O-])C1CN(Cc2ccccc2)CCO1,O=[N+]([O-])C1C[NH+](Cc2ccccc2)CCO1,9.675
bromo,BrC1CN(Cc2ccccc2)CCO1,BrC1C[NH+](Cc2ccccc2)CCO1,9.877
acetyl,CC(=O)C1CN(Cc2ccccc2)CCO1,CC(=O)C1C[NH+](Cc2ccccc2)CCO1,9.897
vinyl,C=CC1CN(Cc2ccccc2)CCO1,C=CC1C[NH+](Cc2ccccc2)CCO1,9.988
methylthio,CSC1CN(Cc2ccccc2)CCO1,CSC1C[NH+](Cc2ccccc2)CCO1,10.098